Reaction enthalpies from bond strengths (computed, isolated molecules, 298.15 K, bond dissociation enthalpies in kcal/mol, ±0.5 kcal/mol)

CP(C)(=O)CCCBr + ClCl (chlorine) -> ClCBr + CP(C)(=O)CCCl: ΔH -15.4 kcal/mol
  broken: C-C in CP(C)(=O)CCCBr 89.6, Cl-Cl in ClCl (chlorine) 57.8
  formed: C-Cl in ClCBr 79.5, C-Cl in CP(C)(=O)CCCl 83.3

CP(C)CCCBr + S (hydrogen sulfide) -> SCCCBr + CPC: ΔH 8.2 kcal/mol
  broken: C-P in CP(C)CCCBr 73.0, S-H in S (hydrogen sulfide) 90.9
  formed: C-S in SCCCBr 75.6, P-H in CPC 80.1